**Computed electron affinities of radicals (isolated molecules, 298.15 K, ±2 kJ/mol)**

radical,anion,electron affinity (kJ/mol)
[CH2]C(=O)COC(=O)C(O)CN,[CH2-]C(=O)COC(=O)C(O)CN,233.9
CC(=O)[CH]OC(=O)C(O)CN,CC(=O)[CH-]OC(=O)C(O)CN,239.1
CC(=O)COC(=O)[C](O)CN,CC(=O)COC(=O)[C-](O)CN,164.0
CC(=O)COC(=O)C([O])CN,CC(=O)COC(=O)C([O-])CN,252.6
CC(=O)COC(=O)C(O)C[NH],CC(=O)COC(=O)C(O)C[NH-],194.5